Conformers of C=C[C@H](O/C=C\C(=C)C)c1ccc(C)cc1, calculated (isolated molecules, atoms numbered as in the SMILES, hydrogens last, ±0.004 eV):

| conformer | shape | ΔE (eV) |
| --- | --- | --- |
| 1 | C1-C2-C3-O4 2°; C2-C3-O4-C5 172°; C3-O4-C5-C6 175°; C5-C6-C7-C8 -180°; C2-C3-C10-C11 68° | 0.000 |
| 2 | C1-C2-C3-O4 -123°; C2-C3-O4-C5 68°; C3-O4-C5-C6 -177°; C5-C6-C7-C8 180°; C2-C3-C10-C11 -68° | 0.014 |
| 3 | C1-C2-C3-O4 -124°; C2-C3-O4-C5 172°; C3-O4-C5-C6 171°; C5-C6-C7-C8 -180°; C2-C3-C10-C11 87° | 0.017 |
| 4 | C1-C2-C3-O4 -123°; C2-C3-O4-C5 172°; C3-O4-C5-C6 176°; C5-C6-C7-C8 179°; C2-C3-C10-C11 86° | 0.017 |
| 5 | C1-C2-C3-O4 -1°; C2-C3-O4-C5 -74°; C3-O4-C5-C6 171°; C5-C6-C7-C8 -178°; C2-C3-C10-C11 -161° | 0.068 |